**Reaction enthalpies from bond strengths, calculated (gas phase, 298.15 K, bond dissociation enthalpies in kJ/mol, ±2 kJ/mol)**

CC(=O)c1cnc(C=O)nc1 + Br → CBr + O=Cc1cnc(C=O)nc1: ΔH 51.4 kJ/mol
  broken: C-C in CC(=O)c1cnc(C=O)nc1 362.3, Br-H in Br 364.7
  formed: C-Br in CBr 293.5, C-H in O=Cc1cnc(C=O)nc1 382.1

CC(=O)c1cnc(N(C)C)nc1 + ClCl → CC(=O)c1cnc(N(C)CCl)nc1 + Cl: ΔH -130.6 kJ/mol
  broken: C-H in CC(=O)c1cnc(N(C)C)nc1 381.9, Cl-Cl in ClCl 242.0
  formed: C-Cl in CC(=O)c1cnc(N(C)CCl)nc1 323.4, H-Cl in Cl 431.1

CC(=O)c1cnc(N)nc1 + O → CO + Nc1ncc(C=O)cn1: ΔH 88.9 kJ/mol
  broken: C-C in CC(=O)c1cnc(N)nc1 355.3, O-H in O 496.4
  formed: C-O in CO 384.1, C-H in Nc1ncc(C=O)cn1 378.7

CC(=O)c1cnc(O)nc1 + N → NC(=O)c1cnc(O)nc1 + C: ΔH -43.1 kJ/mol
  broken: C-C in CC(=O)c1cnc(O)nc1 358.7, N-H in N 448.6
  formed: C-N in NC(=O)c1cnc(O)nc1 412.4, C-H in C 438.0

CC(=O)c1ncc(C#N)cn1 + ClCl → Cl + CC(=O)c1ncc(C#N)c(Cl)n1: ΔH -120.6 kJ/mol
  broken: H-C in CC(=O)c1ncc(C#N)cn1 450.6, Cl-Cl in ClCl 242.0
  formed: H-Cl in Cl 431.1, C-Cl in CC(=O)c1ncc(C#N)c(Cl)n1 382.1

CC(=O)c1ncc(C(C)(C)C)cn1 + [H][H] → CC(=O)c1ncc(C(C)C)cn1 + C: ΔH -47.4 kJ/mol
  broken: C-C in CC(=O)c1ncc(C(C)(C)C)cn1 314.3, H-H in [H][H] 435.4
  formed: C-H in CC(=O)c1ncc(C(C)C)cn1 359.1, C-H in C 438.0

CC(=O)c1ncc(C(C)C)cn1 + ClCl → Cl + CC(C)c1cnc(C(=O)CCl)nc1: ΔH -102.2 kJ/mol
  broken: H-C in CC(=O)c1ncc(C(C)C)cn1 399.4, Cl-Cl in ClCl 242.0
  formed: H-Cl in Cl 431.1, C-Cl in CC(C)c1cnc(C(=O)CCl)nc1 312.5

CC(=O)c1ncc(Cc2ccccc2)cn1 + BrBr → BrCc1ccccc1 + CC(=O)c1ncc(Br)cn1: ΔH -6.5 kJ/mol
  broken: C-C in CC(=O)c1ncc(Cc2ccccc2)cn1 389.4, Br-Br in BrBr 192.5
  formed: C-Br in BrCc1ccccc1 244.8, C-Br in CC(=O)c1ncc(Br)cn1 343.6